Tautomers (calculated, gas phase, 298.15 K, from a machine-learned potential, ±3 kJ/mol)

{"tautomer_a": "CN(C)c1cccc(NC(=O)CC(F)(F)F)c1", "tautomer_b": "CN(C)c1cccc(N=C(O)CC(F)(F)F)c1", "delta_h_a_to_b_kj_per_mol": 46.4, "delta_g_a_to_b_kj_per_mol": 47.3, "b_at_equilibrium": "<1"}
{"tautomer_a": "CN(C)c1cccc(NC(=O)CC(F)(F)F)c1", "tautomer_b": "CN(C)c1cccc(NC(O)=CC(F)(F)F)c1", "delta_h_a_to_b_kj_per_mol": 84.6, "delta_g_a_to_b_kj_per_mol": 84.2, "b_at_equilibrium": "<1"}
{"tautomer_a": "CN(C)c1cccc(NC(=O)CC=O)c1", "tautomer_b": "CN(C)c1cccc(N=C(O)CC=O)c1", "delta_h_a_to_b_kj_per_mol": 53.7, "delta_g_a_to_b_kj_per_mol": 53.7, "b_at_equilibrium": "<1"}
{"tautomer_a": "CN(C)c1cccc(NC(=O)CC=O)c1", "tautomer_b": "CN(C)c1cccc(NC(O)=CC=O)c1", "delta_h_a_to_b_kj_per_mol": 15.9, "delta_g_a_to_b_kj_per_mol": 20.2, "b_at_equilibrium": "<1"}
{"tautomer_a": "CN(C)c1cccc(NC(=O)CC=O)c1", "tautomer_b": "CN(C)c1cccc(N=C(O)C=CO)c1", "delta_h_a_to_b_kj_per_mol": 37.8, "delta_g_a_to_b_kj_per_mol": 41.9, "b_at_equilibrium": "<1"}
{"tautomer_a": "CN(C)c1cccc(NC(=O)CC=O)c1", "tautomer_b": "CN(C)c1cccc(NC(=O)C=CO)c1", "delta_h_a_to_b_kj_per_mol": 26.2, "delta_g_a_to_b_kj_per_mol": 26.6, "b_at_equilibrium": "<1"}